Calculated positions (Å), a relaxed molecule. Atoms in the order of the SMILES, hydrogens last

C=C(C)[C@@H]1CC[C@H](OC(F)(F)F)C1

atom x y z
C1 0.682 -0.739 -2.912
C2 0.856 0.270 -2.056
C3 1.041 1.682 -2.530
C4 0.888 0.082 -0.565
C5 0.692 -1.332 -0.026
C6 0.473 -1.085 1.463
C7 -0.418 0.158 1.512
O8 -1.821 -0.216 1.580
C9 -2.351 -0.240 2.802
F10 -2.381 0.972 3.375
F11 -3.593 -0.682 2.714
F12 -1.684 -1.036 3.651
C13 -0.210 0.877 0.172
H14 0.556 -1.758 -2.580
H15 0.666 -0.561 -3.979
H16 1.975 2.098 -2.146
H17 1.062 1.735 -3.617
H18 0.235 2.325 -2.172
H19 1.862 0.443 -0.209
H20 -0.207 -1.771 -0.464
H21 1.531 -1.993 -0.235
H22 1.427 -0.848 1.940
H23 0.030 -1.919 2.001
H24 -0.203 0.795 2.367
H25 0.035 1.929 0.305
H26 -1.141 0.817 -0.392